**Conformers, computed (isolated molecules, atoms numbered as in the SMILES, hydrogens last, ±0.1 kcal/mol)**

c1nsc(/N=N/[C@@H]2CCNC2)n1:

conformer: shape | relative energy (kcal/mol)
1: S3-C4-N5-N6 3°; N5-N6-C7-C8 28° | 0.00
2: S3-C4-N5-N6 0°; N5-N6-C7-C8 -121° | 0.11
3: S3-C4-N5-N6 3°; N5-N6-C7-C8 -128° | 0.83
4: S3-C4-N5-N6 1°; N5-N6-C7-C8 -129° | 0.96
5: S3-C4-N5-N6 2°; N5-N6-C7-C8 -114° | 1.23

CC(=O)Oc1ncccc1C(=O)O:

1: C1-C2-O4-C5 -172°; C2-O4-C5-N6 -114°; C9-C10-C11-O12 -172°; C10-C11-O13-H20 -180° | 0.00
2: C1-C2-O4-C5 179°; C2-O4-C5-N6 105°; C9-C10-C11-O12 -4°; C10-C11-O13-H20 180° | 0.85
3: C1-C2-O4-C5 -167°; C2-O4-C5-N6 95°; C9-C10-C11-O12 46°; C10-C11-O13-H20 4°; hydrogen bond O13-H···O3 1.89 Å | 2.99
4: C1-C2-O4-C5 6°; C2-O4-C5-N6 75°; C9-C10-C11-O12 24°; C10-C11-O13-H20 180° | 4.89

O[C@@H]1CCCC[C@@H]1C1CC1:

1: H11-O1-C2-C3 77°; C6-C7-C8-C9 149°; O1 on C2 equatorial; C8 on C7 axial | 0.00
2: H11-O1-C2-C3 169°; C6-C7-C8-C9 -33°; O1 on C2 axial; C8 on C7 equatorial | 0.18
3: H11-O1-C2-C3 -55°; C6-C7-C8-C9 148°; O1 on C2 equatorial; C8 on C7 axial | 1.43
4: H11-O1-C2-C3 -175°; C6-C7-C8-C9 156° | 5.36
5: H11-O1-C2-C3 175°; C6-C7-C8-C9 -43° | 5.77

O[C@@H]1CCCC[C@H]1C1CC1:

1: H11-O1-C2-C3 169°; C6-C7-C8-C9 -149°; O1 on C2 equatorial; C8 on C7 equatorial | 0.00
2: H11-O1-C2-C3 -53°; C6-C7-C8-C9 -150°; O1 on C2 equatorial; C8 on C7 equatorial | 1.76
3: H11-O1-C2-C3 -173°; C6-C7-C8-C9 -16°; O1 on C2 equatorial; C8 on C7 equatorial | 2.31
4: H11-O1-C2-C3 55°; C6-C7-C8-C9 -28°; O1 on C2 equatorial; C8 on C7 equatorial | 3.00
5: H11-O1-C2-C3 60°; C6-C7-C8-C9 151°; O1 on C2 equatorial; C8 on C7 equatorial | 4.06

COc1ccc(S(C)(=O)=O)cc1S:

1: C1-O2-C3-C4 0°; C5-C6-S7-C8 93°; C11-C12-S13-H23 -178° | 0.00
2: C1-O2-C3-C4 -1°; C5-C6-S7-C8 -92°; C11-C12-S13-H23 1° | 0.43

C[Si](C)(C)[C@@H]1CCC=C[C@@H]1C(F)F:

1: C1-Si2-C5-C6 48°; C9-C10-C11-F12 52° | 0.00
2: C1-Si2-C5-C6 -154°; C9-C10-C11-F12 59° | 0.34
3: C1-Si2-C5-C6 180°; C9-C10-C11-F12 166° | 0.83
4: C1-Si2-C5-C6 79°; C9-C10-C11-F12 66° | 1.03